Isomers, calculated (gas phase, 298.15 K, ±1.8 kJ/mol)

C15H26F2N2O4S

isomer: relative enthalpy (kJ/mol)
CCO[C@]1(S)N[C@H](NC[C@@H]2C[C@H](C=O)CO2)[C@@H](C(F)F)C[C@H]1OC: 0
CCO[C@]1(S)N[C@H](NC[C@H]2C[C@H](C=O)CO2)[C@@H](C(F)F)C[C@H]1OC: 8
CCO[C@]1(S)N[C@H](NC[C@H]2C[C@@H](C=O)CO2)[C@H](C(F)F)C[C@H]1OC: 14
CCO[C@]1(S)N[C@H](NC[C@H]2C[C@@H](C=O)CO2)[C@H](C(F)F)C[C@@H]1OC: 20

C7H9BrO2

O=C(O)C[C@H]1CCC=C1Br: 0
CC(=O)C/C=C/C(=O)CBr: 87
C=C(C)/C=C/C(=O)OCBr: 88
O=C(/C=C(\O)Br)CC1CC1: 128
CC#C[C@H](Br)CC(=O)OC: 157
C#CCC[C@H](Br)C(=O)OC: 172

C7H12N2O

C=C(C)NC(=O)NC(=C)C: 0
N#C[C@H]1CCC[C@H](CN)O1: 27
C=C(C)[C@H]1NC(=O)[C@@H]1CN: 49
CN(C)[C@H]1C[C@H](C#N)CO1: 72
C#CCNC(=O)NC(C)C: 84
NC[C@H]1C(=O)N[C@@H]1C1CC1: 87
NC[C@H]1NC(=O)[C@@H]1C1CC1: 91
CN(C)[C@H]1CO[C@H](C#N)C1: 103

C5H7N3O

C1Cc2n[nH]nc2CO1: 0
C1COc2nn[nH]c2C1: 13